# Conformers (calculated, gas phase, atoms numbered as in the SMILES, hydrogens last, ±0.1 kcal/mol)

## CCOCN(C(C)=O)c1cnnc2nnncc12

conformer	shape	relative energy (kcal/mol)
1	C1-C2-O3-C4 -175°; C2-O3-C4-N5 -73°; O3-C4-N5-C6 98°; C4-N5-C6-C7 -170°; C4-N5-C9-C10 57°	0.00
2	C1-C2-O3-C4 -70°; C2-O3-C4-N5 -71°; O3-C4-N5-C6 100°; C4-N5-C6-C7 -172°; C4-N5-C9-C10 60°	0.60
3	C1-C2-O3-C4 -77°; C2-O3-C4-N5 -176°; O3-C4-N5-C6 72°; C4-N5-C6-C7 15°; C4-N5-C9-C10 35°	0.69
4	C1-C2-O3-C4 180°; C2-O3-C4-N5 -170°; O3-C4-N5-C6 83°; C4-N5-C6-C7 -166°; C4-N5-C9-C10 48°	1.24
5	C1-C2-O3-C4 -179°; C2-O3-C4-N5 -177°; O3-C4-N5-C6 -77°; C4-N5-C6-C7 -13°; C4-N5-C9-C10 -110°	1.98

## CCOCN(C)[C@@H](OC(=O)Sc1nnno1)S(C)(=O)=O

conformer	shape	relative energy (kcal/mol)
1	C1-C2-O3-C4 177°; C2-O3-C4-N5 -158°; O3-C4-N5-C6 -167°; C4-N5-C7-O8 89°; N5-C7-O8-C9 -106°	0.00
2	C1-C2-O3-C4 -180°; C2-O3-C4-N5 -69°; O3-C4-N5-C6 -73°; C4-N5-C7-O8 99°; N5-C7-O8-C9 -128°	0.30
3	C1-C2-O3-C4 -179°; C2-O3-C4-N5 -72°; O3-C4-N5-C6 -73°; C4-N5-C7-O8 -61°; N5-C7-O8-C9 -123°	0.87
4	C1-C2-O3-C4 -78°; C2-O3-C4-N5 180°; O3-C4-N5-C6 93°; C4-N5-C7-O8 -58°; N5-C7-O8-C9 -106°	1.92
5	C1-C2-O3-C4 -73°; C2-O3-C4-N5 96°; O3-C4-N5-C6 -169°; C4-N5-C7-O8 81°; N5-C7-O8-C9 -134°	2.35

## CCOCN(C)[C@@]12CC[C@]1(NNC(=O)Nc1cc[nH]n1)[C@H]2Br

conformer	shape	relative energy (kcal/mol)
1	C1-C2-O3-C4 -71°; C2-O3-C4-N5 -167°; O3-C4-N5-C6 -64°; C4-N5-C7-C8 -63°; C9-C10-N11-N12 -79°	0.00
2	C1-C2-O3-C4 83°; C2-O3-C4-N5 68°; O3-C4-N5-C6 73°; C4-N5-C7-C8 -60°; C9-C10-N11-N12 -76°	3.13
3	C1-C2-O3-C4 -81°; C2-O3-C4-N5 -69°; O3-C4-N5-C6 -63°; C4-N5-C7-C8 75°; C9-C10-N11-N12 45°	3.57
4	C1-C2-O3-C4 -68°; C2-O3-C4-N5 -159°; O3-C4-N5-C6 -58°; C4-N5-C7-C8 -57°; C9-C10-N11-N12 138°; hydrogen bond N12-H···N20 1.99 Å	4.15
5	C1-C2-O3-C4 175°; C2-O3-C4-N5 -180°; O3-C4-N5-C6 -177°; C4-N5-C7-C8 -168°; C9-C10-N11-N12 -86°; hydrogen bond N11-H···O3 2.02 Å	4.68

## CCOCN(C)[C@@H]1C[C@@H]1O[C@@H](C)S(C)(=O)=O

conformer	shape	relative energy (kcal/mol)
1	C1-C2-O3-C4 179°; C2-O3-C4-N5 -180°; O3-C4-N5-C6 -64°; C4-N5-C7-C8 161°; C8-C9-O10-C11 -161°	0.00
2	C1-C2-O3-C4 178°; C2-O3-C4-N5 -109°; O3-C4-N5-C6 -64°; C4-N5-C7-C8 146°; C8-C9-O10-C11 69°	0.99
3	C1-C2-O3-C4 79°; C2-O3-C4-N5 69°; O3-C4-N5-C6 69°; C4-N5-C7-C8 152°; C8-C9-O10-C11 94°	1.28
4	C1-C2-O3-C4 -179°; C2-O3-C4-N5 179°; O3-C4-N5-C6 64°; C4-N5-C7-C8 -65°; C8-C9-O10-C11 -153°	2.00

## CCOCN(C)[C@@H]1CC[C@H](C(=O)O)CS1

conformer	shape	relative energy (kcal/mol)
1	C1-C2-O3-C4 -180°; C2-O3-C4-N5 175°; O3-C4-N5-C6 64°; C4-N5-C7-C8 -163°; C9-C10-C11-O12 -113°	0.00
2	C1-C2-O3-C4 178°; C2-O3-C4-N5 69°; O3-C4-N5-C6 -166°; C4-N5-C7-C8 -171°; C9-C10-C11-O12 -24°	0.05
3	C1-C2-O3-C4 81°; C2-O3-C4-N5 71°; O3-C4-N5-C6 70°; C4-N5-C7-C8 75°; C9-C10-C11-O12 110°; N5 on C7 axial; C11 on C10 equatorial	0.20
4	C1-C2-O3-C4 180°; C2-O3-C4-N5 -67°; O3-C4-N5-C6 143°; C4-N5-C7-C8 56°; C9-C10-C11-O12 -21°	0.24
5	C1-C2-O3-C4 74°; C2-O3-C4-N5 169°; O3-C4-N5-C6 69°; C4-N5-C7-C8 -46°; C9-C10-C11-O12 -12°	1.02

## CCOCN(C)c1cc[nH]c1

conformer	shape	relative energy (kcal/mol)
1	C1-C2-O3-C4 172°; C2-O3-C4-N5 71°; O3-C4-N5-C6 56°; C4-N5-C7-C8 -40°	0.00
2	C1-C2-O3-C4 -179°; C2-O3-C4-N5 69°; O3-C4-N5-C6 72°; C4-N5-C7-C8 52°	0.56
3	C1-C2-O3-C4 -179°; C2-O3-C4-N5 -68°; O3-C4-N5-C6 -69°; C4-N5-C7-C8 -53°	0.57
4	C1-C2-O3-C4 -179°; C2-O3-C4-N5 -65°; O3-C4-N5-C6 142°; C4-N5-C7-C8 32°	0.91
5	C1-C2-O3-C4 178°; C2-O3-C4-N5 -178°; O3-C4-N5-C6 -65°; C4-N5-C7-C8 43°	1.02